Reaction enthalpies from bond strengths, computed (gas phase, 298.15 K, bond dissociation enthalpies in kcal/mol, ±0.6 kcal/mol):

CC(C)c1ncccc1C(=O)O + N -> CN + CCc1ncccc1C(=O)O: ΔH 11.6 kcal/mol
  broken: C-C in CC(C)c1ncccc1C(=O)O 76.3, N-H in N 107.2
  formed: C-N in CN 84.2, C-H in CCc1ncccc1C(=O)O 87.7